One bond to hydrogen stretched or pressed: computed positions (Å) and forces (eV/Å, ±0.009); atoms in the order of the SMILES, hydrogens last

molecule,bond,relaxed length (Å),length (Å),"force on H, away from its neighbour (eV/Å)",energy above the relaxed shape (eV)
CN(C)CC(=O)O/N=C/C1CC1,C3–H17,1.094,1.007,3.617,0.146
CS(=O)(=O)/C=C(/C(=O)O)C1CC1,C12–H21,1.079,0.993,3.886,0.154

**CN(C)CC(=O)O/N=C/C1CC1**

{"atoms": ["C", "N", "C", "C", "C", "O", "O", "N", "C", "C", "C", "C", "H", "H", "H", "H", "H", "H", "H", "H", "H", "H", "H", "H", "H", "H"],
 "positions": [[1.311, 3.526, -0.814], [2.129, 2.364, -1.115], [2.084, 2.009, -2.524], [1.896, 1.256, -0.229], [0.503, 0.637, -0.267], [-0.386, 0.915, -1.015], [0.437, -0.305, 0.721], [-0.794, -1.015, 0.723], [-0.869, -1.694, 1.798], [-2.008, -2.598, 2.022], [-2.144, -3.818, 1.13], [-3.112, -2.686, 1.008], [0.25, 3.379, -1.04], [1.414, 3.776, 0.242], [1.676, 4.372, -1.397], [2.751, 1.166, -2.703], [1.161, 1.768, -2.845], [2.447, 2.854, -3.107], [2.084, 1.567, 0.801], [2.607, 0.458, -0.449], [-0.081, -1.634, 2.545], [-2.267, -2.741, 3.061], [-2.473, -4.734, 1.595], [-1.402, -3.926, 0.352], [-3.023, -2.042, 0.148], [-4.111, -2.831, 1.389]],
 "forces": [[-0.01, 0.006, -0.027], [0.071, 0.01, 0.136], [3.117, 0.802, 1.008], [0.003, 0.04, -0.031], [0.02, -0.024, 0.025], [0.001, 0.007, -0.034], [-0.016, -0.002, 0.005], [0.005, 0.03, -0.038], [-0.001, -0.019, 0.027], [-0.016, 0.005, 0.022], [0.022, -0.025, -0.021], [-0.002, 0.009, 0.009], [-0.006, 0.009, 0.01], [0.002, 0.0, 0.004], [-0.007, -0.007, 0.006], [0.071, 0.009, 0.014], [-3.326, -0.873, -1.123], [0.077, 0.022, 0.005], [0.002, -0.007, -0.002], [-0.004, -0.001, 0.005], [0.009, -0.006, 0.01], [0.001, 0.005, -0.018], [0.0, -0.001, -0.007], [-0.015, 0.008, 0.012], [-0.003, -0.001, 0.004], [0.006, 0.0, -0.003]]}

**CS(=O)(=O)/C=C(/C(=O)O)C1CC1**

{"atoms": ["C", "S", "O", "O", "C", "C", "C", "O", "O", "C", "C", "C", "H", "H", "H", "H", "H", "H", "H", "H", "H", "H"],
 "positions": [[-2.274, 1.069, 1.164], [-0.899, 0.594, 2.166], [-1.029, -0.804, 2.455], [-0.776, 1.541, 3.232], [0.486, 0.869, 1.107], [0.782, 0.158, 0.005], [1.948, 0.633, -0.809], [2.127, 0.355, -1.967], [2.784, 1.431, -0.122], [0.014, -1.01, -0.463], [0.605, -2.094, -1.336], [-0.425, -1.178, -1.907], [-2.175, 2.12, 0.907], [-2.303, 0.443, 0.277], [-3.158, 0.906, 1.778], [1.082, 1.714, 1.418], [3.472, 1.696, -0.746], [-0.684, -1.372, 0.275], [0.316, -3.102, -1.081], [1.616, -1.967, -1.685], [-1.346, -1.523, -2.043], [-0.081, -0.446, -2.618]],
 "forces": [[-0.016, 0.014, 0.026], [0.02, -0.019, 0.003], [-0.005, 0.007, -0.003], [-0.002, 0.007, 0.006], [-0.003, -0.006, -0.013], [0.015, 0.018, 0.019], [-0.013, 0.016, 0.043], [0.013, -0.014, -0.044], [0.002, -0.003, 0.003], [0.028, -0.004, -0.022], [0.052, 0.055, 0.002], [3.483, 1.307, 0.487], [-0.002, 0.0, -0.002], [-0.003, -0.012, -0.019], [0.011, 0.003, -0.007], [0.005, 0.002, -0.001], [-0.007, -0.004, 0.001], [-0.016, -0.007, 0.003], [-0.013, -0.011, -0.004], [-0.008, -0.007, 0.012], [-3.604, -1.362, -0.509], [0.062, 0.02, 0.02]]}